# Effects of one substituent (calculated, isolated molecules, 298.15 K, from a machine-learned potential, ±1.9 kJ/mol)

## Bond dissociation enthalpy

| substituent | molecule | product | bond dissociation enthalpy (kJ/mol) |
| --- | --- | --- | --- |
| formyl | O=CC1COO1 | O=CC1[CH]OO1 + [H] | 400.9 |
| cyano | N#CC1COO1 | N#CC1[CH]OO1 + [H] | 406.7 |
| 2-furyl | c1coc(C2COO2)c1 | [CH]1OOC1c1ccco1 + [H] | 405.8 |
| tert-butyl | CC(C)(C)C1COO1 | CC(C)(C)C1[CH]OO1 + [H] | 399.1 |
| methyl | CC1COO1 | CC1[CH]OO1 + [H] | 401.5 |
| trifluoromethyl | FC(F)(F)C1COO1 | FC(F)(F)C1[CH]OO1 + [H] | 405.8 |
| trifluoromethoxy | FC(F)(F)OC1COO1 | FC(F)(F)OC1[CH]OO1 + [H] | 408.6 |
| nitro | O=[N+]([O-])C1COO1 | O=[N+]([O-])C1[CH]OO1 + [H] | 407.6 |
| phenoxy | c1ccc(OC2COO2)cc1 | [CH]1OOC1Oc1ccccc1 + [H] | 407.6 |
| acetyl | CC(=O)C1COO1 | CC(=O)C1[CH]OO1 + [H] | 401.6 |
| 4-(trifluoromethyl)phenyl | FC(F)(F)c1ccc(C2COO2)cc1 | FC(F)(F)c1ccc(C2[CH]OO2)cc1 + [H] | 402.9 |
| trimethylsilyl | C[Si](C)(C)C1COO1 | C[Si](C)(C)C1[CH]OO1 + [H] | 392.8 |
| propynyl | CC#CC1COO1 | CC#CC1[CH]OO1 + [H] | 406.0 |
| silyl | [SiH3]C1COO1 | [SiH3]C1[CH]OO1 + [H] | 394.8 |
| propargyl | C#CCC1COO1 | C#CCC1[CH]OO1 + [H] | 402.8 |
| 4-methoxyphenyl | COc1ccc(C2COO2)cc1 | COc1ccc(C2[CH]OO2)cc1 + [H] | 402.0 |
| fluoro | FC1COO1 | FC1[CH]OO1 + [H] | 408.8 |
| chloro | ClC1COO1 | ClC1[CH]OO1 + [H] | 402.1 |
| carbamoyl | NC(=O)C1COO1 | NC(=O)C1[CH]OO1 + [H] | 405.7 |
| dimethylamino | CN(C)C1COO1 | CN(C)C1[CH]OO1 + [H] | 397.3 |
| acetamido | CC(=O)NC1COO1 | CC(=O)NC1[CH]OO1 + [H] | 400.1 |
| 2-hydroxyethyl | OCCC1COO1 | OCCC1[CH]OO1 + [H] | 402.1 |
| carboxy | O=C(O)C1COO1 | O=C(O)C1[CH]OO1 + [H] | 407.5 |
| bromo | BrC1COO1 | BrC1[CH]OO1 + [H] | 396.8 |
| methylsulfonyl | CS(=O)(=O)C1COO1 | CS(=O)(=O)C1[CH]OO1 + [H] | 401.9 |
| mercapto | SC1COO1 | SC1[CH]OO1 + [H] | 400.5 |
| hydroxymethyl | OCC1COO1 | OCC1[CH]OO1 + [H] | 404.6 |
| aminomethyl | NCC1COO1 | NCC1[CH]OO1 + [H] | 401.3 |
| isopropenyl | C=C(C)C1COO1 | C=C(C)C1[CH]OO1 + [H] | 399.4 |
| difluoromethyl | FC(F)C1COO1 | FC(F)C1[CH]OO1 + [H] | 404.9 |
| isopropyl | CC(C)C1COO1 | CC(C)C1[CH]OO1 + [H] | 400.8 |
| ethynyl | C#CC1COO1 | C#CC1[CH]OO1 + [H] | 406.2 |
| 4-methylphenyl | Cc1ccc(C2COO2)cc1 | Cc1ccc(C2[CH]OO2)cc1 + [H] | 402.6 |
| methylthio | CSC1COO1 | CSC1[CH]OO1 + [H] | 397.6 |
| 4-nitrophenyl | O=[N+]([O-])c1ccc(C2COO2)cc1 | O=[N+]([O-])c1ccc(C2[CH]OO2)cc1 + [H] | 403.1 |
| carboxymethyl | O=C(O)CC1COO1 | O=C(O)CC1[CH]OO1 + [H] | 405.4 |
| 4-pyridyl | c1cc(C2COO2)ccn1 | [CH]1OOC1c1ccncc1 + [H] | 403.5 |
| phenyl | c1ccc(C2COO2)cc1 | [CH]1OOC1c1ccccc1 + [H] | 402.8 |
| 2-thienyl | c1csc(C2COO2)c1 | [CH]1OOC1c1cccs1 + [H] | 402.2 |
| cyclopropyl | C1CC1C1COO1 | [CH]1OOC1C1CC1 + [H] | 401.8 |

| substituent | molecule | product | bond dissociation enthalpy (kJ/mol) |
| --- | --- | --- | --- |
| dimethylamino | CN(C)CCCCN | [CH2]CCN(C)C + [CH2]N | 342.9 |
| nitro | NCCCC[N+](=O)[O-] | [CH2]N + [CH2]CC[N+](=O)[O-] | 348.6 |
| trifluoromethyl | NCCCCC(F)(F)F | [CH2]N + [CH2]CCC(F)(F)F | 343.7 |
| ethynyl | C#CCCCCN | C#CCC[CH2] + [CH2]N | 344.0 |
| hydroxymethyl | NCCCCCO | [CH2]N + [CH2]CCCO | 349.2 |
| aminomethyl | NCCCCCN | [CH2]N + [CH2]CCCN | 342.4 |
| methylsulfonyl | CS(=O)(=O)CCCCN | [CH2]CCS(C)(=O)=O + [CH2]N | 347.0 |
| acetoxy | CC(=O)OCCCCN | [CH2]CCOC(C)=O + [CH2]N | 344.5 |
| chloro | NCCCCCl | [CH2]N + [CH2]CCCl | 345.1 |
| H | CCCCN | [CH2]CC + [CH2]N | 341.9 |
| mercapto | NCCCCS | [CH2]N + [CH2]CCS | 342.4 |
| amino | NCCCCN | [CH2]N + [CH2]CCN | 340.8 |
| ethyl | CCCCCCN | [CH2]CCCC + [CH2]N | 341.1 |
| acetamido | CC(=O)NCCCCN | [CH2]CCNC(C)=O + [CH2]N | 347.1 |
| benzyl | NCCCCCc1ccccc1 | [CH2]N + [CH2]CCCc1ccccc1 | 341.6 |
| phenyl | NCCCCc1ccccc1 | [CH2]N + [CH2]CCc1ccccc1 | 342.7 |
| bromo | NCCCCBr | [CH2]N + [CH2]CCBr | 346.1 |
| methoxycarbonyl | COC(=O)CCCCN | [CH2]CCC(=O)OC + [CH2]N | 344.4 |
| formyl | NCCCCC=O | [CH2]N + [CH2]CCC=O | 344.2 |
| vinyl | C=CCCCCN | [CH2]CCC=C + [CH2]N | 342.4 |
| methoxy | COCCCCN | [CH2]CCOC + [CH2]N | 342.9 |
| isopropyl | CC(C)CCCCN | [CH2]CCC(C)C + [CH2]N | 342.2 |
| fluoro | NCCCCF | [CH2]N + [CH2]CCF | 343.0 |
| cyclopropyl | NCCCCC1CC1 | [CH2]N + [CH2]CCC1CC1 | 342.0 |
| cyano | N#CCCCCN | [CH2]CCC#N + [CH2]N | 347.2 |
| hydroxy | NCCCCO | [CH2]N + [CH2]CCO | 356.2 |
| acetyl | CC(=O)CCCCN | [CH2]CCC(C)=O + [CH2]N | 344.8 |
| carbamoyl | NCCCCC(N)=O | [CH2]N + [CH2]CCC(N)=O | 347.8 |
| carboxy | NCCCCC(=O)O | [CH2]N + [CH2]CCC(=O)O | 344.3 |
| methylthio | CSCCCCN | [CH2]CCSC + [CH2]N | 343.2 |
| tert-butyl | CC(C)(C)CCCCN | [CH2]CCC(C)(C)C + [CH2]N | 341.7 |

## Proton affinity

| substituent | molecule | product | proton affinity (kJ/mol) |
| --- | --- | --- | --- |
| carboxy | CC(=O)C1CC(=O)N(C(=O)O)C1 | CC(=O)C1CC(=[OH+])N(C(=O)O)C1 | 868.4 |
| acetyl | CC(=O)C1CC(=O)N(C(C)=O)C1 | CC(=O)C1CC(=[OH+])N(C(C)=O)C1 | 888.0 |
| hydroxy | CC(=O)C1CC(=O)N(O)C1 | CC(=O)C1CC(=[OH+])N(O)C1 | 881.9 |
| hydroxymethyl | CC(=O)C1CC(=O)N(CO)C1 | CC(=O)C1CC(=[OH+])N(CO)C1 | 903.9 |
| bromo | CC(=O)C1CC(=O)N(Br)C1 | CC(=O)C1CC(=[OH+])N(Br)C1 | 880.2 |
| nitro | CC(=O)C1CC(=O)N([N+](=O)[O-])C1 | CC(=O)C1CC(=[OH+])N([N+](=O)[O-])C1 | 851.1 |
| benzyl | CC(=O)C1CC(=O)N(Cc2ccccc2)C1 | CC(=O)C1CC(=[OH+])N(Cc2ccccc2)C1 | 925.8 |
| methylthio | CSN1CC(C(C)=O)CC1=O | CSN1CC(C(C)=O)CC1=[OH+] | 911.4 |
| acetoxy | CC(=O)ON1CC(C(C)=O)CC1=O | CC(=O)ON1CC(C(C)=O)CC1=[OH+] | 895.5 |
| cyano | CC(=O)C1CC(=O)N(C#N)C1 | CC(=O)C1CC(=[OH+])N(C#N)C1 | 820.6 |
| carbamoyl | CC(=O)C1CC(=O)N(C(N)=O)C1 | CC(=O)C1CC(=[OH+])N(C(N)=O)C1 | 884.7 |
| isopropyl | CC(=O)C1CC(=O)N(C(C)C)C1 | CC(=O)C1CC(=[OH+])N(C(C)C)C1 | 925.4 |
| methoxy | CON1CC(C(C)=O)CC1=O | CON1CC(C(C)=O)CC1=[OH+] | 908.6 |
| vinyl | C=CN1CC(C(C)=O)CC1=O | C=CN1CC(C(C)=O)CC1=[OH+] | 893.7 |
| trifluoromethyl | CC(=O)C1CC(=O)N(C(F)(F)F)C1 | CC(=O)C1CC(=[OH+])N(C(F)(F)F)C1 | 849.8 |
| H | CC(=O)C1CNC(=O)C1 | CC(=O)C1CNC(=[OH+])C1 | 893.4 |
| mercapto | CC(=O)C1CC(=O)N(S)C1 | CC(=O)C1CC(=[OH+])N(S)C1 | 894.1 |
| methyl | CC(=O)C1CC(=O)N(C)C1 | CC(=O)C1CC(=[OH+])N(C)C1 | 912.2 |
| methoxycarbonyl | COC(=O)N1CC(C(C)=O)CC1=O | COC(=O)N1CC(C(C)=O)CC1=[OH+] | 913.6 |
| tert-butyl | CC(=O)C1CC(=O)N(C(C)(C)C)C1 | CC(=O)C1CC(=[OH+])N(C(C)(C)C)C1 | 925.0 |
| dimethylamino | CC(=O)C1CC(=O)N(N(C)C)C1 | CC(=O)C1CC(=[OH+])N(N(C)C)C1 | 937.5 |
| cyclopropyl | CC(=O)C1CC(=O)N(C2CC2)C1 | CC(=O)C1CC(=[OH+])N(C2CC2)C1 | 922.0 |
| methylsulfonyl | CC(=O)C1CC(=O)N(S(C)(=O)=O)C1 | CC(=O)C1CC(=[OH+])N(S(C)(=O)=O)C1 | 881.3 |
| acetamido | CC(=O)NN1CC(C(C)=O)CC1=O | CC(=O)NN1CC(C(C)=O)CC1=[OH+] | 905.4 |
| ethynyl | C#CN1CC(C(C)=O)CC1=O | C#CN1CC(C(C)=O)CC1=[OH+] | 879.1 |
| formyl | CC(=O)C1CC(=O)N(C=O)C1 | CC(=O)C1CC(=[OH+])N(C=O)C1 | 860.2 |
| chloro | CC(=O)C1CC(=O)N(Cl)C1 | CC(=O)C1CC(=[OH+])N(Cl)C1 | 872.9 |
| ethyl | CCN1CC(C(C)=O)CC1=O | CCN1CC(C(C)=O)CC1=[OH+] | 919.0 |
| phenyl | CC(=O)C1CC(=O)N(c2ccccc2)C1 | CC(=O)C1CC(=[OH+])N(c2ccccc2)C1 | 917.0 |
| aminomethyl | CC(=O)C1CC(=O)N(CN)C1 | CC(=O)C1CC(=[OH+])N(CN)C1 | 941.3 |
| amino | CC(=O)C1CC(=O)N(N)C1 | CC(=O)C1CC(=[OH+])N(N)C1 | 913.0 |
| fluoro | CC(=O)C1CC(=O)N(F)C1 | CC(=O)C1CC(=[OH+])N(F)C1 | 855.2 |